# Torsional profiles of CCCC1CCC1 (calculated, isolated molecules, the rest relaxed at each angle, atoms numbered as in the SMILES, hydrogens last, ±0.1 kcal/mol)

C1-C2-C3-C4 angle (degrees)	torsional energy (kcal/mol)
0	5.4
30	2.7
60	0.5
90	1.5
120	3.1
150	1.4
180	0.0
210	1.4
240	3.1
270	1.5
300	0.5
330	2.7